Proton affinities of O=CCC1CO1, calculated (isolated molecules, 298.15 K, from a machine-learned potential, ±1.8 kJ/mol)

| ion formed | atom | proton affinity (kJ/mol) |
| --- | --- | --- |
| O=CCC1C[OH+]1 | O | 833.8 |
| [OH+]=CCC1CO1 | O | 775.9 |